## Calculated bond lengths and angles of NCCOC(=O)/C=C/CCO (gas phase, atoms numbered as in the SMILES, hydrogens last)

bond: length (Å)
N1-C2: 1.456
C2-C3: 1.517
C3-O4: 1.440
O4-C5: 1.346
C5=O6: 1.207
C5-C7: 1.479
C7=C8: 1.335
C8-C9: 1.491
C9-C10: 1.527
C10-O11: 1.414

angle: value (degrees)
N1-C2-C3: 115.4
C2-C3-O4: 110.9
C3-O4-C5: 115.5
O4-C5-O6: 123.9
O4-C5-C7: 110.6
O6-C5-C7: 125.5
C5-C7-C8: 120.3
C7-C8-C9: 124.5
C8-C9-C10: 110.8
C9-C10-O11: 112.2